**Electron affinities of radicals, calculated (gas phase, 298.15 K, ±0.02 eV)**

radical	anion	electron affinity (eV)
[CH2]C(=O)OO	[CH2-]C(=O)OO	1.980
FCC1[N]C1C(F)(F)F	FCC1[N-]C1C(F)(F)F	2.035
CC(C)([S])CC1CC1	CC(C)([S-])CC1CC1	2.189
CC(=O)O[O]	CC(=O)O[O-]	2.386
c1nnc2c(n1)[N]CC2	c1nnc2c(n1)[N-]CC2	2.817
CC(C)(C)COC([O])=O	CC(C)(C)COC(=O)[O-]	3.685